Electron affinities of radicals (computed, isolated molecules, 298.15 K, from a machine-learned potential, ±2 kJ/mol)

| radical | anion | electron affinity (kJ/mol) |
| --- | --- | --- |
| COc1oncc1C[O] | COc1oncc1C[O-] | 240 |
| [CH2]C(=O)OC(N)(O)CO | [CH2-]C(=O)OC(N)(O)CO | 238 |
| CCC#CC[NH] | CCC#CC[NH-] | 85 |
| [C]#CCOC(=O)C=C | [C-]#CCOC(=O)C=C | 321 |